# Geometry, computed (gas phase, Å, at the energy minimum)

34
C14H17NO2
C 1.3837 0.1694 -1.4745
C 2.4685 0.9832 -1.1759
C -0.1133 2.0356 -1.2147
C -0.8763 -1.2870 1.3011
C 2.2304 2.3187 -0.8936
H -3.2617 -0.5318 -1.3174
C -1.6723 -1.5320 0.0044
H -1.3655 -0.0268 -2.8712
C 0.0885 0.6810 -1.4784
H -0.1789 0.2718 2.6031
H -2.3864 -2.3339 0.1956
C -1.2271 -1.6181 -1.4247
C -1.8116 -1.6966 2.4450
H -1.4695 -2.4274 -2.0926
H -1.2786 0.8464 1.3467
C -2.2398 -0.5585 -0.9786
H -1.1194 2.4329 -1.2181
H 1.5357 -0.8798 -1.6883
H -1.3092 -1.5845 3.4057
H 0.8791 -2.1168 2.2590
O 4.4807 2.6805 -0.5494
N 3.3676 3.1857 -0.5638
C 0.9552 2.8660 -0.9136
H 3.4779 0.6041 -1.1543
O 3.1338 4.3611 -0.3226
C 0.3482 -2.1978 1.3093
H 0.0602 -3.2410 1.1689
H 0.3989 0.4560 0.9572
H 0.8206 3.9123 -0.6896
C -1.0660 -0.1975 -1.8375
H -2.1247 -2.7369 2.3449
H 1.0352 -1.9262 0.5082
C -0.4576 0.1594 1.5544
H -2.7064 -1.0716 2.4551
SMILES: CC(C)(C)[C@H]1[C@H]2[C@@H](c3ccc([N+](=O)[O-])cc3)[C@H]21

20
C8H11N
H 0.8580 -0.1447 -3.0217
C 0.2979 0.1991 1.6147
H -0.3120 1.8105 2.9862
H -0.2528 -2.3235 -1.1048
C 0.6639 -0.3811 -0.8765
C 0.7351 -1.9038 -0.9093
H 1.2336 -0.1259 2.0321
H 1.4059 -2.2445 -1.6973
H -0.8078 -0.1994 -2.4473
H 0.6073 2.2378 0.5322
H -1.2854 -0.2591 0.1305
H 0.1554 1.2585 -2.2094
C -0.2537 0.0774 0.2302
C -0.6683 1.1975 2.1690
C -0.0270 1.4251 0.8370
H 1.6631 0.0137 -0.6653
C 0.1930 0.1698 -2.2180
H 1.0883 -2.3052 0.0399
N -3.2102 0.6193 2.3198
C -2.0845 0.8786 2.2582
SMILES: CC(C)[C@H]1[C@@H]2[C@H](C#N)[C@H]12

17
C5H9BO2
H 2.5032 0.1389 -0.4355
H -1.4199 -0.2388 -0.7751
O -1.5290 -0.5378 2.0852
C -0.9003 0.3041 -1.5601
H 0.8704 1.5238 -1.8574
H 1.1579 2.2612 0.5937
H 1.3747 0.0820 1.8961
C 1.4390 0.1553 -0.2802
C 0.7066 0.0438 1.0347
H -0.7522 -0.3789 -2.3969
C 0.6934 1.3416 0.2867
O -0.5334 -2.1873 0.7546
H 0.2158 -2.3370 0.1751
C 0.4176 0.8838 -1.1045
H -2.1762 -1.2378 2.1975
B -0.5074 -0.9234 1.2749
H -1.5601 1.1068 -1.8888
SMILES: C[C@H]1[C@H]2[C@@H](B(O)O)[C@@H]12

20
C8H12
C 0.3742 -1.7262 0.5661
C -0.8049 0.8806 -2.2076
C 1.1123 0.5391 1.7488
C -0.3157 -1.0220 -0.5591
H 0.1788 -1.1954 2.6465
C -0.9160 -0.9626 0.8088
H 0.5631 1.3253 2.2683
H 1.3947 0.9072 0.7695
C 0.2893 -0.7267 1.6707
H -1.8405 -1.4154 1.1231
H 1.1930 0.0801 -1.7194
H -0.9364 1.6363 -0.1276
C -0.2746 1.5551 -0.9777
H 0.4180 2.3741 -1.1026
C 0.1893 0.1724 -1.3256
H 2.0238 0.3386 2.3126
H -1.8234 0.5199 -2.1744
H -0.4773 1.2371 -3.1721
H 0.4825 -2.7926 0.6639
H -0.8302 -1.7248 -1.2120
SMILES: C[C@H]1[C@H]2[C@@H](C3CC3)[C@@H]12

16
C6H9F
C 1.1998 -0.5385 -0.0489
H -1.3689 0.6670 1.0908
C 0.5143 0.1607 -1.1760
H -0.1063 -2.0548 -1.2013
C -0.0639 -1.1230 -0.6651
C 0.0499 -0.9607 0.8103
H -0.3697 1.8280 -0.0853
C -0.1077 1.5386 -1.0973
F -1.7470 -0.8658 2.3139
H -0.2212 0.4323 2.4341
H 1.0248 0.0129 -2.1251
H 0.6056 2.2755 -1.4669
H -1.0018 1.5965 -1.7175
H 0.2379 -1.8909 1.3415
C -0.8112 -0.0649 1.6639
H 2.1652 -1.0127 -0.0711
SMILES: C[C@H]1[C@H]2[C@@H](CF)[C@@H]12

26
C12H14
H 1.0463 -1.1202 0.7721
C 0.2230 -0.9339 1.4394
H 0.3082 -2.0652 -1.6830
H 1.5889 1.3938 -3.8599
C 0.2311 -0.2349 2.7586
H -0.2752 1.2893 1.0809
H -0.2166 2.7157 -2.8003
C -0.0942 1.6702 -2.5543
H -1.7469 1.6476 -1.1854
C 1.5097 0.4066 3.2268
H 1.8417 -1.0047 -3.2996
H 2.0627 0.8160 2.3814
H -0.3802 -0.6710 3.5477
C 1.0614 -0.4185 -2.8345
H -2.7139 -0.4510 -0.3513
H -1.9148 -1.2949 1.8459
C -0.9559 1.0676 -1.6444
H -1.8666 -1.9727 -0.5499
H 1.3061 1.2176 3.9249
C -1.2341 -0.8303 1.1327
C -0.4964 0.3776 1.6075
C -0.8190 -0.2802 -1.3128
C 0.1970 -1.0152 -1.9233
C -1.7291 -0.9191 -0.3001
C 0.9197 0.9283 -3.1506
H 2.1472 -0.3181 3.7313
SMILES: C[C@@H]1[C@H]2[C@H](Cc3ccccc3)[C@@H]12